Bond strengths of BCCl (calculated, isolated molecules, 298.15 K, machine-learned potential, ±0.4 kcal/mol):

bond: radicals formed | bond dissociation enthalpy (kcal/mol)
C-Cl: B[CH2] + [Cl] | 75.9
C-H: B[CH]Cl + [H] | 86.6
C-B: [BH2] + [CH2]Cl | 102.1
B-H: [BH]CCl + [H] | 105.3